## Computed enthalpies of isomers of C8H9NO (gas phase, 298.15 K, ±0.2 kcal/mol)

isomer: ΔH relative to the lowest isomer listed (kcal/mol)
- C#CC/C=C/C=N/C(C)=O: 0.0
- C#CC/C=C/C=N\C(C)=O: 1.7
- C#CC/C=C\C=N\C(C)=O: 2.6
- C#CC/C=C\C=N/C(C)=O: 4.7